Isomers, computed (isolated molecules, 298.15 K, ±1.3 kJ/mol):

C13H13FN6O4

| isomer | enthalpy above the lowest of these (kJ/mol) |
| --- | --- |
| CN(c1cn([C@@H](F)O/C=N\O)cn1)c1nc2ccc(NO)cc2o1 | 4 |
| CN(c1cn([C@@H](F)O/C=N/O)cn1)c1nc2ccc(NO)cc2o1 | 0 |

C17H23N5OS

| isomer | enthalpy above the lowest of these (kJ/mol) |
| --- | --- |
| C#Cc1cnc(CCS[C@@H]2C[C@@H]3[C@@H]4NCCNC[C@@H]4C[C@H]3O2)nn1 | 50 |
| C#Cc1cnc(CCS[C@@H]2C[C@H]3[C@@H]4NCCNC[C@@H]4C[C@@H]3O2)nn1 | 48 |
| C#Cc1cnc(CCS[C@@H]2C[C@@H]3[C@@H]4NCCNC[C@@H]4C[C@@H]3O2)nn1 | 13 |
| C#Cc1cnc(CCS[C@@H]2C[C@@H]3[C@@H]4NCCNC[C@H]4C[C@@H]3O2)nn1 | 0 |

C3H5BrN2O

| isomer | enthalpy above the lowest of these (kJ/mol) |
| --- | --- |
| NC(=O)[C@@H]1N[C@@H]1Br | 6 |
| NC(=O)[C@@H]1N[C@H]1Br | 0 |

C15H25NOS

| isomer | enthalpy above the lowest of these (kJ/mol) |
| --- | --- |
| CO[C@@]1(N)CCc2c([C@H](C)CC(C)C)csc2C1 | 1 |
| CO[C@@]1(N)CCc2c([C@@H](C)CC(C)C)csc2C1 | 0 |